Dissociation curves (calculated, isolated molecules, molecules kept rigid in the shapes that they have in contact, zero with the same shapes far apart, ±0.4 kJ/mol)

FC1=CC1 and c1ccccc1 (benzene), C···C:

{"distance_angstrom": 2.94, "energy_kj_per_mol": -5}
{"distance_angstrom": 3.14, "energy_kj_per_mol": -11}
{"distance_angstrom": 3.34, "energy_kj_per_mol": -12}
{"distance_angstrom": 3.54, "energy_kj_per_mol": -12}
{"distance_angstrom": 3.74, "energy_kj_per_mol": -10}
{"distance_angstrom": 4.04, "energy_kj_per_mol": -8}
{"distance_angstrom": 4.34, "energy_kj_per_mol": -6}
{"distance_angstrom": 4.84, "energy_kj_per_mol": -3}
{"distance_angstrom": 5.34, "energy_kj_per_mol": -2}
{"distance_angstrom": 6.34, "energy_kj_per_mol": -1}
{"distance_angstrom": 7.34, "energy_kj_per_mol": 0}
{"distance_angstrom": 9.34, "energy_kj_per_mol": 0}

C#N (hydrogen cyanide) and C=CC=O (acrolein), H···O:

{"distance_angstrom": 1.64, "energy_kj_per_mol": -10}
{"distance_angstrom": 1.84, "energy_kj_per_mol": -21}
{"distance_angstrom": 2.04, "energy_kj_per_mol": -24}
{"distance_angstrom": 2.24, "energy_kj_per_mol": -22}
{"distance_angstrom": 2.44, "energy_kj_per_mol": -20}
{"distance_angstrom": 2.74, "energy_kj_per_mol": -16}
{"distance_angstrom": 3.04, "energy_kj_per_mol": -12}
{"distance_angstrom": 3.54, "energy_kj_per_mol": -8}
{"distance_angstrom": 4.04, "energy_kj_per_mol": -6}
{"distance_angstrom": 5.04, "energy_kj_per_mol": -3}
{"distance_angstrom": 6.04, "energy_kj_per_mol": -2}
{"distance_angstrom": 8.04, "energy_kj_per_mol": -1}

C[SiH2]CCO and CCO (ethanol), H···O:

{"distance_angstrom": 1.48, "energy_kj_per_mol": -9}
{"distance_angstrom": 1.68, "energy_kj_per_mol": -27}
{"distance_angstrom": 1.88, "energy_kj_per_mol": -31}
{"distance_angstrom": 2.08, "energy_kj_per_mol": -29}
{"distance_angstrom": 2.28, "energy_kj_per_mol": -25}
{"distance_angstrom": 2.58, "energy_kj_per_mol": -19}
{"distance_angstrom": 2.88, "energy_kj_per_mol": -14}
{"distance_angstrom": 3.38, "energy_kj_per_mol": -9}
{"distance_angstrom": 3.88, "energy_kj_per_mol": -6}
{"distance_angstrom": 4.88, "energy_kj_per_mol": -3}
{"distance_angstrom": 5.88, "energy_kj_per_mol": -1}
{"distance_angstrom": 7.88, "energy_kj_per_mol": -1}